Isomers, calculated (isolated molecules, 298.15 K, ±0.3 kcal/mol):

C8H11N:

isomer: enthalpy above the lowest of these (kcal/mol)
CCc1ccc(N)cc1: 0.0
C=CC[C@H](C#N)C1CC1: 44.2
C=C[C@H](C#N)CC1CC1: 44.4
C#CC[C@H](C#N)C(C)C: 46.7
C#C[C@H](C#N)CC(C)C: 51.1
C#CCC/C(C=C)=N/C: 71.5

C14H13NO:

C#CCC(=O)/C(=C/C=C)c1ccc(N)cc1: 0.0
C#CCC(=O)/C(=C\C=C)c1ccc(N)cc1: 1.2

C15H23NO2:

C(=C\N1C[C@H]2OCC[C@]23CCC[C@H]13)/[C@H]1CCCO1: 0.0
C(=C/N1C[C@H]2OCC[C@]23CCC[C@H]13)/[C@H]1CCCO1: 3.6
C(=C/N1C[C@H]2OCC[C@]23CCC[C@@H]13)/[C@H]1CCCO1: 16.8
C(=C/N1C[C@H]2OCC[C@@]23CCC[C@@H]13)/[C@H]1CCCO1: 18.4

C10H10O:

COC=C=Cc1ccccc1: 0.0
C=CC=C=CCc1ccco1: 16.9